Calculated reaction enthalpies from bond strengths (gas phase, 298.15 K, bond dissociation enthalpies in kcal/mol, ±0.5 kcal/mol):

O=C=CCCO + OO (hydrogen peroxide) -> OCO + O=C=CCO: ΔH -55.9 kcal/mol
  broken: C-C in O=C=CCCO 76.3, O-O in OO (hydrogen peroxide) 50.1
  formed: C-O in OCO 98.7, C-O in O=C=CCO 83.6